## Bond dissociation enthalpies (computed, gas phase, 298.15 K, some bonds left out, from a machine-learned potential, ±2 kJ/mol)

### c1ccc(COCOCc2ccncc2)cc1

bond: radicals formed, bond dissociation enthalpy (kJ/mol)
- C-O: [CH2]c1ccccc1 (benzyl radical) + [O]COCc1ccncc1, 307.1
- C-O: [O]COCc1ccccc1 + [CH2]c1ccncc1, 308.0
- C-H: [CH](OCOCc1ccncc1)c1ccccc1 + [H] (hydrogen atom), 353.1
- C-H: [CH](OCOCc1ccccc1)c1ccncc1 + [H] (hydrogen atom), 353.9
- C-O: [CH2]OCc1ccccc1 + [O]Cc1ccncc1, 377.6
- C-O: [O]Cc1ccccc1 + [CH2]OCc1ccncc1, 377.9
- C-H: [CH](OCc1ccccc1)OCc1ccncc1 + [H] (hydrogen atom), 405.1
- C-C: [CH2]OCOCc1ccccc1 + [c]1ccncc1, 418.9
- C-C: [c]1ccccc1 (phenyl radical) + [CH2]OCOCc1ccncc1, 422.0
- C-H: [c]1cc(COCOCc2ccccc2)ccn1 + [H] (hydrogen atom), 450.2
- C-H: [c]1cccc(COCOCc2ccncc2)c1 + [H] (hydrogen atom), 470.3
- C-H: [c]1ccc(COCOCc2ccncc2)cc1 + [H] (hydrogen atom), 472.1
- C-H: [c]1ccccc1COCOCc1ccncc1 + [H] (hydrogen atom), 473.2
- C-H: [c]1cnccc1COCOCc1ccccc1 + [H] (hydrogen atom), 475.2

### O=Cc1cccnc1-c1ccccc1

- C-H: O=[C]c1cccnc1-c1ccccc1 + [H] (hydrogen atom), 378.7
- C-C: [CH]=O (formyl radical) + [c]1cccnc1-c1ccccc1, 397.0
- C-H: O=Cc1cc[c]nc1-c1ccccc1 + [H] (hydrogen atom), 448.3
- C-C: O=Cc1[c]nccc1 + [c]1ccccc1 (phenyl radical), 468.3
- C-H: O=Cc1cccnc1-c1c[c]ccc1 + [H] (hydrogen atom), 471.9
- C-H: O=Cc1cccnc1-c1cc[c]cc1 + [H] (hydrogen atom), 472.7
- C-H: O=Cc1c[c]cnc1-c1ccccc1 + [H] (hydrogen atom), 475.9
- C-H: O=Cc1cccnc1-c1[c]cccc1 + [H] (hydrogen atom), 477.7
- C-H: O=Cc1[c]ccnc1-c1ccccc1 + [H] (hydrogen atom), 478.2

### ON=Cc1ccncn1

- N-O: [OH] (hydroxyl radical) + [N]=Cc1ccncn1, 266.8
- O-H: [O]N=Cc1ccncn1 + [H] (hydrogen atom), 347.7
- C-C: [CH]=NO + [c]1ccncn1, 448.3
- C-H: ON=Cc1c[c]ncn1 + [H] (hydrogen atom), 449.2
- C-H: ON=Cc1ccn[c]n1 + [H] (hydrogen atom), 456.0
- C-H: ON=Cc1[c]cncn1 + [H] (hydrogen atom), 481.8

### O=CC(=O)CO

- C-C: [CH]=O (formyl radical) + O=[C]CO, 307.4
- C-H: O=CC(=O)[CH]O + [H] (hydrogen atom), 324.1
- C-C: O=[C]C=O + [CH2]O, 336.3
- C-O: [CH2]C(=O)C=O + [OH] (hydroxyl radical), 363.6
- C-H: O=[C]C(=O)CO + [H] (hydrogen atom), 373.2
- O-H: [O]CC(=O)C=O + [H] (hydrogen atom), 459.8

### CSc1ccc2ccc(S(C)(=O)=O)nc2c1

- C-S: [CH3] (methyl radical) + CS(=O)(=O)c1ccc2ccc([S])cc2n1, 291.7
- C-S: CSc1ccc2ccc([S](=O)=O)nc2c1 + [CH3] (methyl radical), 303.9
- C-S: CSc1ccc2cc[c]nc2c1 + C[S](=O)=O, 316.7
- C-S: C[S] + CS(=O)(=O)c1ccc2cc[c]cc2n1, 368.2
- C-H: [CH2]Sc1ccc2ccc(S(C)(=O)=O)nc2c1 + [H] (hydrogen atom), 399.6
- C-H: [CH2]S(=O)(=O)c1ccc2ccc(SC)cc2n1 + [H] (hydrogen atom), 438.1
- C-H: CSc1ccc2[c]cc(S(C)(=O)=O)nc2c1 + [H] (hydrogen atom), 471.9
- C-H: CSc1c[c]c2ccc(S(C)(=O)=O)nc2c1 + [H] (hydrogen atom), 474.0
- C-H: CSc1[c]cc2ccc(S(C)(=O)=O)nc2c1 + [H] (hydrogen atom), 476.1
- C-H: CSc1[c]c2nc(S(C)(=O)=O)ccc2cc1 + [H] (hydrogen atom), 480.2
- C-H: CSc1ccc2c[c]c(S(C)(=O)=O)nc2c1 + [H] (hydrogen atom), 485.7

### CCNCC#N

- C-N: CC[NH] + [CH2]C#N, 314.3
- C-H: CCN[CH]C#N + [H] (hydrogen atom), 347.0
- C-C: [CH3] (methyl radical) + [CH2]NCC#N, 353.7
- C-N: [CH2]C (ethyl radical) + N#CC[NH], 358.0
- C-H: C[CH]NCC#N + [H] (hydrogen atom), 391.0
- N-H: CC[N]CC#N + [H] (hydrogen atom), 405.6
- C-H: [CH2]CNCC#N + [H] (hydrogen atom), 426.2
- C-C: [CH2]NCC + [C]#N, 469.6